Computed bonds broken and formed (gas phase, 298.15 K, bond dissociation enthalpies in kJ/mol, machine-learned potential, ±3 kJ/mol):

CC(=O)Nc1cc(-c2ccc(F)cc2)no1 + [H][H] (hydrogen) → CC(=O)Nc1ccno1 + Fc1ccccc1 (fluorobenzene): ΔH -8.6 kJ/mol
  broken: C-C in CC(=O)Nc1cc(-c2ccc(F)cc2)no1 518.7, H-H in [H][H] (hydrogen) 435.4
  formed: C-H in CC(=O)Nc1ccno1 487.1, C-H in Fc1ccccc1 (fluorobenzene) 475.6